Isomers, computed (isolated molecules, 298.15 K, ±1.2 kJ/mol)

C12H12F3N

isomer: relative enthalpy (kJ/mol)
C=CC/C(=N\C)c1ccc(C(F)(F)F)cc1: 0.0
C=CC/C(=N/C)c1ccc(C(F)(F)F)cc1: 7.5

C12H11NOS

O[C@H](/C=C/c1ccncc1)c1cccs1: 0.0
O[C@H](/C=C\c1ccncc1)c1cccs1: 9.8

C7H9N3O

C=CCc1c[nH]c(=O)nc1N: 0.0
Nc1nc(=O)[nH]cc1C1CC1: 22.6
C#C[C@H](N)C(=O)NCCC#N: 175.6

C15H15BrF3NOS

N#C[C@]1(CSc2ccccc2Br)CCC[C@@H](OC(F)(F)F)C1: 0.0
N#C[C@]1(CSc2ccccc2Br)CCC[C@H](OC(F)(F)F)C1: 4.8